Bonds broken and formed, calculated (gas phase, 298.15 K, bond dissociation enthalpies in kcal/mol, ±0.5 kcal/mol)

NC(=O)CNc1cccc(C(=O)O)c1 + methane, C -> CNc1cccc(C(=O)O)c1 + acetamide, CC(N)=O; broken N-C in NC(=O)CNc1cccc(C(=O)O)c1 72.5, C-H in methane, C 104.7; formed N-C in CNc1cccc(C(=O)O)c1 73.4, C-H in acetamide, CC(N)=O 98.5; ΔH 177.2 - 171.9 = 5.3 kcal/mol

O=C1OC(CO)CC1CO + water, O -> O=C1OC(CO)CC1O + methanol, CO; broken C-C in O=C1OC(CO)CC1CO 83.1, O-H in water, O 118.6; formed C-O in O=C1OC(CO)CC1O 89.3, C-H in methanol, CO 96.0; ΔH 201.7 - 185.3 = 16.4 kcal/mol

O=C(O)CC(=O)NCF + ammonia, N -> NC(C(=O)O)C(=O)NCF + hydrogen, [H][H]; broken C-H in O=C(O)CC(=O)NCF 93.0, N-H in ammonia, N 107.2; formed C-N in NC(C(=O)O)C(=O)NCF 82.7, H-H in hydrogen, [H][H] 104.1; ΔH 200.2 - 186.8 = 13.4 kcal/mol